# Bond dissociation enthalpy by substituent (calculated, isolated molecules, 298.15 K, ±0.6 kcal/mol)

| substituent | molecule | product | bond dissociation enthalpy (kcal/mol) |
| --- | --- | --- | --- |
| methoxy | COc1cccc(S(=O)(=O)NCF)c1 | COc1[c]c(S(=O)(=O)NCF)ccc1 + [H] | 114.4 |
| chloro | O=S(=O)(NCF)c1cccc(Cl)c1 | O=S(=O)(NCF)c1[c]c(Cl)ccc1 + [H] | 116.1 |
| nitro | O=[N+]([O-])c1cccc(S(=O)(=O)NCF)c1 | O=[N+]([O-])c1[c]c(S(=O)(=O)NCF)ccc1 + [H] | 117.1 |
| methylthio | CSc1cccc(S(=O)(=O)NCF)c1 | CSc1[c]c(S(=O)(=O)NCF)ccc1 + [H] | 113.8 |
| bromo | O=S(=O)(NCF)c1cccc(Br)c1 | O=S(=O)(NCF)c1[c]c(Br)ccc1 + [H] | 115.6 |

| substituent | molecule | product | bond dissociation enthalpy (kcal/mol) |
| --- | --- | --- | --- |
| hydroxy | C=Cc1ncccc1O | C=Cc1n[c]ccc1O + [H] | 107.7 |
| bromo | C=Cc1ncccc1Br | C=Cc1n[c]ccc1Br + [H] | 107.3 |
| isopropyl | C=Cc1ncccc1C(C)C | C=Cc1n[c]ccc1C(C)C + [H] | 106.8 |
| phenyl | C=Cc1ncccc1-c1ccccc1 | C=Cc1n[c]ccc1-c1ccccc1 + [H] | 106.7 |
| acetyl | C=Cc1ncccc1C(C)=O | C=Cc1n[c]ccc1C(C)=O + [H] | 106.5 |

| substituent | molecule | product | bond dissociation enthalpy (kcal/mol) |
| --- | --- | --- | --- |
| bromo | C=CCOC(=O)c1cccc(Br)c1 | [CH2]C=C + [O]C(=O)c1cccc(Br)c1 | 74.7 |
| methoxycarbonyl | C=CCOC(=O)c1cccc(C(=O)OC)c1 | [CH2]C=C + COC(=O)c1cccc(C([O])=O)c1 | 74.4 |
| dimethylamino | C=CCOC(=O)c1cccc(N(C)C)c1 | [CH2]C=C + CN(C)c1cccc(C([O])=O)c1 | 73.3 |
| H | C=CCOC(=O)c1ccccc1 | [CH2]C=C + [O]C(=O)c1ccccc1 | 73.9 |
| ethynyl | C#Cc1cccc(C(=O)OCC=C)c1 | C#Cc1cccc(C([O])=O)c1 + [CH2]C=C | 74.4 |